# Computed conformers (gas phase, atoms numbered as in the SMILES, hydrogens last, machine-learned potential, ±0.1 kcal/mol)

## C=C[C@@H]1O[C@@H](CCO)CC[C@H]1Cl

conformer: shape, ΔE (kcal/mol)
- 1: C1-C2-C3-O4 -17°; O4-C5-C6-C7 55°; C5-C6-C7-O8 -74°; C6-C7-O8-H22 50°; C2 on C3 axial; C6 on C5 equatorial; Cl12 on C11 axial; hydrogen bond O8-H···O4 2.00 Å, 0.00
- 2: C1-C2-C3-O4 -126°; O4-C5-C6-C7 -56°; C5-C6-C7-O8 -65°; C6-C7-O8-H22 168°; C2 on C3 equatorial; C6 on C5 axial; Cl12 on C11 equatorial, 0.97
- 3: C1-C2-C3-O4 -126°; O4-C5-C6-C7 -52°; C5-C6-C7-O8 -177°; C6-C7-O8-H22 -176°; C2 on C3 equatorial; C6 on C5 axial; Cl12 on C11 equatorial, 1.38
- 4: C1-C2-C3-O4 -126°; O4-C5-C6-C7 -56°; C5-C6-C7-O8 73°; C6-C7-O8-H22 -52°; hydrogen bond O8-H···O4 2.04 Å, 1.45
- 5: C1-C2-C3-O4 1°; O4-C5-C6-C7 -159°; C5-C6-C7-O8 -73°; C6-C7-O8-H22 -176°; C2 on C3 equatorial; C6 on C5 axial; Cl12 on C11 equatorial, 1.59

## CO[C@@]1(N)CO[C@H](C#Cc2cc(S(N)(=O)=O)co2)C1

- 1: C1-O2-C3-N4 -61°; O2-C3-N4-H23 -76°; C11-C12-S13-N14 67°; C12-S13-N14-H29 -130°, 0.00
- 2: C1-O2-C3-N4 -64°; O2-C3-N4-H23 -63°; C11-C12-S13-N14 -75°; C12-S13-N14-H29 70°, 0.34
- 3: C1-O2-C3-N4 -61°; O2-C3-N4-H23 -75°; C11-C12-S13-N14 74°; C12-S13-N14-H29 64°, 0.50
- 4: C1-O2-C3-N4 57°; O2-C3-N4-H23 -70°; C11-C12-S13-N14 -75°; C12-S13-N14-H29 68°, 0.64
- 5: C1-O2-C3-N4 64°; O2-C3-N4-H23 64°; C11-C12-S13-N14 67°; C12-S13-N14-H29 102°, 0.77

## O=S(=O)(N[C@@H]1CCCNCC1)c1ccc2c3c(cnc2c1)SCC3

- 1: O1-S2-N4-C5 -161°; S2-N4-C5-C6 -154°; O1-S2-C12-C13 -39°; hydrogen bond N4-H···N9 2.15 Å, 0.00
- 2: O1-S2-N4-C5 54°; S2-N4-C5-C6 -137°; O1-S2-C12-C13 162°, 3.14
- 3: O1-S2-N4-C5 -31°; S2-N4-C5-C6 -155°; O1-S2-C12-C13 -171°, 3.52
- 4: O1-S2-N4-C5 -51°; S2-N4-C5-C6 -129°; O1-S2-C12-C13 -166°, 3.68
- 5: O1-S2-N4-C5 162°; S2-N4-C5-C6 -85°; O1-S2-C12-C13 37°, 3.78

## CC(=O)[C@@H](C)O[C@@](O)([C@@H](Oc1onnc1F)S(C)(=O)=O)C(F)(F)F

- 1: C1-C2-C4-C5 -19°; C2-C4-O6-C7 81°; C4-O6-C7-O8 -5°; O6-C7-O8-H32 -50°; O6-C7-C9-O10 162°; hydrogen bond O8-H···O3 1.77 Å, 0.00
- 2: C1-C2-C4-C5 -105°; C2-C4-O6-C7 122°; C4-O6-C7-O8 37°; O6-C7-O8-H32 67°; O6-C7-C9-O10 -177°; hydrogen bond O8-H···O19 1.89 Å, 0.69
- 3: C1-C2-C4-C5 66°; C2-C4-O6-C7 110°; C4-O6-C7-O8 49°; O6-C7-O8-H32 161°; O6-C7-C9-O10 61°; hydrogen bond O8-H···O20 1.90 Å, 3.27
- 4: C1-C2-C4-C5 39°; C2-C4-O6-C7 -65°; C4-O6-C7-O8 -2°; O6-C7-O8-H32 159°; O6-C7-C9-O10 53°; hydrogen bond O8-H···O19 1.88 Å, 4.22
- 5: C1-C2-C4-C5 -50°; C2-C4-O6-C7 100°; C4-O6-C7-O8 -179°; O6-C7-O8-H32 -43°; O6-C7-C9-O10 169°, 6.26